**Effects of one substituent, computed (isolated molecules, 298.15 K, ±0.02 eV)**

Bond dissociation enthalpy

substituent: molecule, product, bond dissociation enthalpy (eV)
vinyl: C=CCCc1cccc(CN)c1, [CH2]C=C + [CH2]c1cccc(CN)c1, 2.725
ethynyl: C#CCCc1cccc(CN)c1, C#C[CH2] + [CH2]c1cccc(CN)c1, 2.890
phenyl: NCc1cccc(CCc2ccccc2)c1, [CH2]c1cccc(CN)c1 + [CH2]c1ccccc1, 2.926
dimethylamino: CN(C)CCc1cccc(CN)c1, [CH2]N(C)C + [CH2]c1cccc(CN)c1, 2.987
methylthio: CSCCc1cccc(CN)c1, [CH2]SC + [CH2]c1cccc(CN)c1, 3.051
formyl: NCc1cccc(CCC=O)c1, [CH2]c1cccc(CN)c1 + [CH2]C=O, 3.066
acetyl: CC(=O)CCc1cccc(CN)c1, [CH2]C(C)=O + [CH2]c1cccc(CN)c1, 3.141
acetamido: CC(=O)NCCc1cccc(CN)c1, [CH2]NC(C)=O + [CH2]c1cccc(CN)c1, 3.184
methoxy: COCCc1cccc(CN)c1, [CH2]OC + [CH2]c1cccc(CN)c1, 3.239
cyclopropyl: NCc1cccc(CCC2CC2)c1, [CH2]c1cccc(CN)c1 + [CH2]C1CC1, 3.242
carbamoyl: NCc1cccc(CCC(N)=O)c1, [CH2]c1cccc(CN)c1 + [CH2]C(N)=O, 3.267
hydroxy: NCc1cccc(CCO)c1, [CH2]c1cccc(CN)c1 + [CH2]O, 3.275
methyl: CCCc1cccc(CN)c1, [CH2]C + [CH2]c1cccc(CN)c1, 3.327
chloro: NCc1cccc(CCCl)c1, [CH2]c1cccc(CN)c1 + [CH2]Cl, 3.327
ethyl: CCCCc1cccc(CN)c1, [CH2]CC + [CH2]c1cccc(CN)c1, 3.345
isopropyl: CC(C)CCc1cccc(CN)c1, [CH2]C(C)C + [CH2]c1cccc(CN)c1, 3.349
aminomethyl: NCCCc1cccc(CN)c1, [CH2]CN + [CH2]c1cccc(CN)c1, 3.385
bromo: NCc1cccc(CCBr)c1, [CH2]c1cccc(CN)c1 + [CH2]Br, 3.385
hydroxymethyl: NCc1cccc(CCCO)c1, [CH2]c1cccc(CN)c1 + [CH2]CO, 3.388
fluoro: NCc1cccc(CCF)c1, [CH2]c1cccc(CN)c1 + [CH2]F, 3.465

substituent: molecule | product | bond dissociation enthalpy (eV)
dimethylamino: CCc1cccc(N(C)C)c1 | CCc1c[c]cc(N(C)C)c1 + [H] | 4.858
tert-butyl: CCc1cccc(C(C)(C)C)c1 | CCc1c[c]cc(C(C)(C)C)c1 + [H] | 4.864
isopropyl: CCc1cccc(C(C)C)c1 | CCc1c[c]cc(C(C)C)c1 + [H] | 4.867
methoxy: CCc1cccc(OC)c1 | CCc1c[c]cc(OC)c1 + [H] | 4.868
methylthio: CCc1cccc(SC)c1 | CCc1c[c]cc(SC)c1 + [H] | 4.868
amino: CCc1cccc(N)c1 | CCc1c[c]cc(N)c1 + [H] | 4.869
methyl: CCc1cccc(C)c1 | CCc1c[c]cc(C)c1 + [H] | 4.870
cyclopropyl: CCc1cccc(C2CC2)c1 | CCc1c[c]cc(C2CC2)c1 + [H] | 4.870
H: ethylbenzene, CCc1ccccc1 | CCc1c[c]ccc1 + [H] | 4.876
bromo: CCc1cccc(Br)c1 | CCc1c[c]cc(Br)c1 + [H] | 4.883
acetyl: CCc1cccc(C(C)=O)c1 | CCc1c[c]cc(C(C)=O)c1 + [H] | 4.887
formyl: CCc1cccc(C=O)c1 | CCc1c[c]cc(C=O)c1 + [H] | 4.887
chloro: CCc1cccc(Cl)c1 | CCc1c[c]cc(Cl)c1 + [H] | 4.887
ethynyl: C#Cc1cccc(CC)c1 | C#Cc1c[c]cc(CC)c1 + [H] | 4.888
methoxycarbonyl: CCc1cccc(C(=O)OC)c1 | CCc1c[c]cc(C(=O)OC)c1 + [H] | 4.889
fluoro: CCc1cccc(F)c1 | CCc1c[c]cc(F)c1 + [H] | 4.892
carboxy: CCc1cccc(C(=O)O)c1 | CCc1c[c]cc(C(=O)O)c1 + [H] | 4.894
methylsulfonyl: CCc1cccc(S(C)(=O)=O)c1 | CCc1c[c]cc(S(C)(=O)=O)c1 + [H] | 4.901
cyano: CCc1cccc(C#N)c1 | CCc1c[c]cc(C#N)c1 + [H] | 4.908
nitro: CCc1cccc([N+](=O)[O-])c1 | CCc1c[c]cc([N+](=O)[O-])c1 + [H] | 4.913

Loss of water

substituent: molecule, product, reaction enthalpy (eV)
H: CC(CO)c1ccncc1, C=C(C)c1ccncc1 + O, 0.270
acetyl: CC(=O)CC(CO)c1ccncc1, C=C(CC(C)=O)c1ccncc1 + O, 0.312
chloromethyl: OCC(CCCl)c1ccncc1, C=C(CCCl)c1ccncc1 + O, 0.312
carboxymethyl: O=C(O)CCC(CO)c1ccncc1, C=C(CCC(=O)O)c1ccncc1 + O, 0.321
hydroxy: OCC(CO)c1ccncc1, C=C(CO)c1ccncc1 + O, 0.328
nitro: O=[N+]([O-])CC(CO)c1ccncc1, C=C(C[N+](=O)[O-])c1ccncc1 + O, 0.339
methylsulfonyl: CS(=O)(=O)CC(CO)c1ccncc1, C=C(CS(C)(=O)=O)c1ccncc1 + O, 0.396